Conformers (computed, isolated molecules, atoms numbered as in the SMILES, hydrogens last, from a machine-learned potential, ±0.1 kcal/mol)

**CN([C@H]1C[C@H]2NCN[C@H]2C[C@H]1C(F)F)[C@@H]1OCC[C@H]2CCCC[C@H]21**

conformer: shape, relative energy (kcal/mol)
1: C1-N2-C3-C4 93°; C10-C11-C12-F13 -51°; C1-N2-C15-O16 176°, 0.00
2: C1-N2-C3-C4 83°; C10-C11-C12-F13 -50°; C1-N2-C15-O16 76°, 1.05
3: C1-N2-C3-C4 -44°; C10-C11-C12-F13 47°; C1-N2-C15-O16 64°, 1.08
4: C1-N2-C3-C4 81°; C10-C11-C12-F13 39°; C1-N2-C15-O16 75°, 1.89
5: C1-N2-C3-C4 150°; C10-C11-C12-F13 -56°; C1-N2-C15-O16 63°, 1.94

**CN([C@@H]1CC[C@@H](Cl)CC1)[C@H](NN)C(F)(F)C(F)(F)F**

1: C1-N2-C3-C4 -54°; C1-N2-C10-N11 67°; N2-C10-N11-N12 61°; C10-N11-N12-H35 159°; N2-C10-C13-F14 73°; N2 on C3 axial; Cl7 on C6 axial, 0.00
2: C1-N2-C3-C4 -66°; C1-N2-C10-N11 62°; N2-C10-N11-N12 155°; C10-N11-N12-H35 147°; N2-C10-C13-F14 -140°; N2 on C3 axial; Cl7 on C6 axial, 2.74
3: C1-N2-C3-C4 -73°; C1-N2-C10-N11 74°; N2-C10-N11-N12 64°; C10-N11-N12-H35 162°; N2-C10-C13-F14 79°, 3.40
4: C1-N2-C3-C4 -180°; C1-N2-C10-N11 71°; N2-C10-N11-N12 -66°; C10-N11-N12-H35 -88°; N2-C10-C13-F14 78°, 6.34
5: C1-N2-C3-C4 43°; C1-N2-C10-N11 61°; N2-C10-N11-N12 68°; C10-N11-N12-H35 -48°; N2-C10-C13-F14 68°; hydrogen bond N12-H···N2 2.28 Å, 6.64

**CN([C@@H]1CC[C@H](Cl)CC1)[C@H]1C[C@H]2COC[C@H]2N1**

1: C1-N2-C3-C4 49°; C1-N2-C10-C11 53°; N2 on C3 equatorial; Cl7 on C6 axial, 0.00
2: C1-N2-C3-C4 66°; C1-N2-C10-C11 56°, 4.20
3: C1-N2-C3-C4 -58°; C1-N2-C10-C11 -55°, 5.11
4: C1-N2-C3-C4 86°; C1-N2-C10-C11 83°, 5.86
5: C1-N2-C3-C4 70°; C1-N2-C10-C11 -49°, 5.92